**Bond dissociation enthalpies (computed, gas phase, 298.15 K, some bonds left out, from a machine-learned potential, ±2 kJ/mol)**

N#CCNC(=O)C(N)Br:

bond: radicals formed | bond dissociation enthalpy (kJ/mol)
C-C: [C]#N + [CH2]NC(=O)C(N)Br | 449
C-N: [CH2]C#N + [NH]C(=O)C(N)Br | 348
C-N: N#CC[NH] + NC(Br)[C]=O | 406
C-C: N#CCN[C]=O + N[CH]Br | 349
C-N: N#CCNC(=O)[CH]Br + amino radical, [NH2] | 346
C-Br: N#CCNC(=O)[CH]N + bromine atom, [Br] | 236
C-H: N#C[CH]NC(=O)C(N)Br + hydrogen atom, [H] | 354
N-H: N#CC[N]C(=O)C(N)Br + hydrogen atom, [H] | 443
C-H: N#CCNC(=O)[C](N)Br + hydrogen atom, [H] | 370
N-H: N#CCNC(=O)C([NH])Br + hydrogen atom, [H] | 424

N#CCNC(=O)C(N)C#N:

C-C: [C]#N + [CH2]NC(=O)C(N)C#N | 458
C-N: [CH2]C#N + N#CC(N)C([NH])=O | 365
C-N: N#CC[NH] + N#CC(N)[C]=O | 417
C-C: N#CCN[C]=O + N#C[CH]N | 296
C-N: N#C[CH]C(=O)NCC#N + amino radical, [NH2] | 318
C-C: N#CCNC(=O)[CH]N + [C]#N | 425
C-H: N#C[CH]NC(=O)C(N)C#N + hydrogen atom, [H] | 356
N-H: N#CC[N]C(=O)C(N)C#N + hydrogen atom, [H] | 465
C-H: N#CCNC(=O)[C](N)C#N + hydrogen atom, [H] | 338
N-H: N#CCNC(=O)C([NH])C#N + hydrogen atom, [H] | 431

N#CCNC(=O)C(N)C(=O)O:

C-C: [C]#N + [CH2]NC(=O)C(N)C(=O)O | 456
C-N: [CH2]C#N + [NH]C(=O)C(N)C(=O)O | 366
C-N: N#CC[NH] + NC([C]=O)C(=O)O | 431
C-C: N#CCN[C]=O + N[CH]C(=O)O | 305
C-N: N#CCNC(=O)[CH]C(=O)O + amino radical, [NH2] | 346
C-C: N#CCNC(=O)[CH]N + O=[C]O | 339
C-O: N#CCNC(=O)C(N)[C]=O + hydroxyl radical, [OH] | 475
C-H: N#C[CH]NC(=O)C(N)C(=O)O + hydrogen atom, [H] | 358
N-H: N#CC[N]C(=O)C(N)C(=O)O + hydrogen atom, [H] | 467
C-H: N#CCNC(=O)[C](N)C(=O)O + hydrogen atom, [H] | 309
N-H: N#CCNC(=O)C([NH])C(=O)O + hydrogen atom, [H] | 426

N#CCNC(=O)C(N)C(F)(F)F:

C-C: [C]#N + [CH2]NC(=O)C(N)C(F)(F)F | 458
C-N: [CH2]C#N + [NH]C(=O)C(N)C(F)(F)F | 365
C-N: N#CC[NH] + NC([C]=O)C(F)(F)F | 414
C-C: N#CCN[C]=O + N[CH]C(F)(F)F | 333
C-N: N#CCNC(=O)[CH]C(F)(F)F + amino radical, [NH2] | 370
C-C: N#CCNC(=O)[CH]N + F[C](F)F | 347
C-F: N#CCNC(=O)C(N)[C](F)F + fluorine atom, [F] | 526
C-H: N#C[CH]NC(=O)C(N)C(F)(F)F + hydrogen atom, [H] | 355
N-H: N#CC[N]C(=O)C(N)C(F)(F)F + hydrogen atom, [H] | 463
C-H: N#CCNC(=O)[C](N)C(F)(F)F + hydrogen atom, [H] | 345
N-H: N#CCNC(=O)C([NH])C(F)(F)F + hydrogen atom, [H] | 432